**Computed acidities (isolated molecules, 298.15 K, machine-learned potential, ±2 kJ/mol)**

**COC(=O)c1ncccc1NC(C)=O**

{"ion_formed": "COC(=O)c1ncccc1[N-]C(C)=O", "atom": "N", "deprotonation_enthalpy_kj_per_mol": 1447.7}
{"ion_formed": "[CH2-]C(=O)Nc1cccnc1C(=O)OC", "atom": "C", "deprotonation_enthalpy_kj_per_mol": 1515.3}

**COC(=O)c1ncccc1S**

{"ion_formed": "COC(=O)c1ncccc1[S-]", "atom": "S", "deprotonation_enthalpy_kj_per_mol": 1393.0}